## Bond dissociation enthalpies (computed, isolated molecules, 298.15 K, some bonds left out, ±2 kJ/mol)

### C#Cc1ccnc(NC(C)=O)c1

bond	radicals formed	bond dissociation enthalpy (kJ/mol)
C-C	[C]#C + CC(=O)Nc1c[c]ccn1	579.8
C-H	[C]#Cc1ccnc(NC(C)=O)c1 + [H]	559.7
C-H	C#Cc1[c]cnc(NC(C)=O)c1 + [H]	483.7
C-H	C#Cc1[c]c(NC(C)=O)ncc1 + [H]	482.5
C-N	C#Cc1c[c]ncc1 + CC([NH])=O	464.6
C-H	C#Cc1c[c]nc(NC(C)=O)c1 + [H]	453.2
N-H	C#Cc1ccnc([N]C(C)=O)c1 + [H]	429.5
C-H	C#Cc1ccnc(NC([CH2])=O)c1 + [H]	409.8
C-C	C#Cc1ccnc(N[C]=O)c1 + [CH3]	371.5
C-N	C#Cc1ccnc([NH])c1 + C[C]=O	366.8

### C=C(C)C1CCC(=O)N1

bond	radicals formed	bond dissociation enthalpy (kJ/mol)
C-H	[CH]=C(C)C1CCC(=O)N1 + [H]	469.5
N-H	C=C(C)C1CCC(=O)[N]1 + [H]	456.9
C-C	C=[C]C1CCC(=O)N1 + [CH3]	420.5
C-H	C=C(C)C1[CH]CC(=O)N1 + [H]	410.4
C-H	C=C(C)C1C[CH]C(=O)N1 + [H]	398.9
C-C	C=[C]C + O=C1CC[CH]N1	389.0
C-H	[CH2]C(=C)C1CCC(=O)N1 + [H]	371.4
C-H	C=C(C)[C]1CCC(=O)N1 + [H]	334.0

### CN(C)CNC(=O)OC[N+](=O)[O-]

bond	radicals formed	bond dissociation enthalpy (kJ/mol)
N-H	CN(C)C[N]C(=O)OC[N+](=O)[O-] + [H]	459.3
C-N	CN(C)C[NH] + O=[C]OC[N+](=O)[O-]	451.5
C-O	CN(C)CN[C]=O + [O]C[N+](=O)[O-]	417.5
C-H	CN(C)CNC(=O)O[CH][N+](=O)[O-] + [H]	415.8
C-H	CN(C)[CH]NC(=O)OC[N+](=O)[O-] + [H]	396.2
C-N	[CH2]N(C)C + [NH]C(=O)OC[N+](=O)[O-]	392.8
C-H	[CH2]N(C)CNC(=O)OC[N+](=O)[O-] + [H]	385.9
C-O	CN(C)CNC([O])=O + [CH2][N+](=O)[O-]	372.6
C-N	[CH3] + C[N]CNC(=O)OC[N+](=O)[O-]	338.2
C-N	C[N]C + [CH2]NC(=O)OC[N+](=O)[O-]	325.8
C-N	[CH2]OC(=O)NCN(C)C + O=[N+][O-]	252.3

### FC(F)(F)CNc1ccccc1

bond	radicals formed	bond dissociation enthalpy (kJ/mol)
C-F	[F] + F[C](F)CNc1ccccc1	530.5
C-H	FC(F)(F)CNc1cc[c]cc1 + [H]	476.3
C-H	FC(F)(F)CNc1c[c]ccc1 + [H]	470.9
C-H	FC(F)(F)CNc1[c]cccc1 + [H]	468.7
C-N	[NH]CC(F)(F)F + [c]1ccccc1	420.5
C-H	FC(F)(F)[CH]Nc1ccccc1 + [H]	376.3
C-C	F[C](F)F + [CH2]Nc1ccccc1	375.7
N-H	FC(F)(F)C[N]c1ccccc1 + [H]	366.5
C-N	[CH2]C(F)(F)F + [NH]c1ccccc1	308.0

### CC(=O)OCNC(=O)OCS(C)(=O)=O

bond	radicals formed	bond dissociation enthalpy (kJ/mol)
N-H	CC(=O)OC[N]C(=O)OCS(C)(=O)=O + [H]	465.8
C-N	CC(=O)OC[NH] + CS(=O)(=O)CO[C]=O	444.6
C-H	[CH2]S(=O)(=O)COC(=O)NCOC(C)=O + [H]	436.5
C-N	[CH2]OC(C)=O + CS(=O)(=O)COC([NH])=O	424.1
C-O	C[C]=O + CS(=O)(=O)COC(=O)NC[O]	423.1
C-O	CC(=O)OCN[C]=O + CS(=O)(=O)C[O]	421.0
C-H	CC(=O)OCNC(=O)O[CH]S(C)(=O)=O + [H]	420.6
C-H	[CH2]C(=O)OCNC(=O)OCS(C)(=O)=O + [H]	416.9
C-H	CC(=O)O[CH]NC(=O)OCS(C)(=O)=O + [H]	415.4
C-C	[CH3] + CS(=O)(=O)COC(=O)NCO[C]=O	401.2
C-O	CC(=O)OCNC([O])=O + [CH2]S(C)(=O)=O	371.5
C-O	CC([O])=O + [CH2]NC(=O)OCS(C)(=O)=O	363.1
C-S	CC(=O)OCNC(=O)OC[S](=O)=O + [CH3]	300.0
C-S	[CH2]OC(=O)NCOC(C)=O + C[S](=O)=O	282.8

### CS(=O)(=O)CC(O)Br

bond	radicals formed	bond dissociation enthalpy (kJ/mol)
O-H	CS(=O)(=O)CC([O])Br + [H]	455.1
C-H	[CH2]S(=O)(=O)CC(O)Br + [H]	435.4
C-O	CS(=O)(=O)C[CH]Br + [OH]	403.0
C-H	CS(=O)(=O)C[C](O)Br + [H]	394.5
C-C	[CH2]S(C)(=O)=O + O[CH]Br	382.6
C-S	[CH3] + O=[S](=O)CC(O)Br	303.2
C-S	C[S](=O)=O + [CH2]C(O)Br	293.3
C-Br	CS(=O)(=O)C[CH]O + [Br]	272.4

### C#Cc1cc(C#N)cc(SC)n1

bond	radicals formed	bond dissociation enthalpy (kJ/mol)
C-H	[C]#Cc1cc(C#N)cc(SC)n1 + [H]	560.4
C-C	[C]#C + CSc1cc(C#N)c[c]n1	559.6
C-C	C#Cc1c[c]cc(SC)n1 + [C]#N	546.9
C-H	C#Cc1[c]c(C#N)cc(SC)n1 + [H]	487.8
C-H	C#Cc1cc(C#N)[c]c(SC)n1 + [H]	484.1
C-H	C#Cc1cc(C#N)cc(S[CH2])n1 + [H]	398.1
C-S	C#Cc1cc(C#N)c[c]n1 + C[S]	358.0
C-S	C#Cc1cc(C#N)cc([S])n1 + [CH3]	318.3

### NC(=O)c1cc2cccc(C(F)(F)F)c2[nH]1

bond	radicals formed	bond dissociation enthalpy (kJ/mol)
C-H	NC(=O)c1[c]c2cccc(C(F)(F)F)c2[nH]1 + [H]	499.8
C-F	NC(=O)c1cc2cccc([C](F)F)c2[nH]1 + [F]	495.4
C-H	NC(=O)c1cc2cc[c]c(C(F)(F)F)c2[nH]1 + [H]	478.8
C-H	NC(=O)c1cc2c[c]cc(C(F)(F)F)c2[nH]1 + [H]	476.0
C-H	NC(=O)c1cc2[c]ccc(C(F)(F)F)c2[nH]1 + [H]	474.7
N-H	[NH]C(=O)c1cc2cccc(C(F)(F)F)c2[nH]1 + [H]	465.7
C-C	N[C]=O + FC(F)(F)c1cccc2c[c][nH]c12	461.6
C-N	[NH2] + O=[C]c1cc2cccc(C(F)(F)F)c2[nH]1	420.6
N-H	NC(=O)C1=Cc2cccc(C(F)(F)F)c2[N]1 + [H]	401.2